## Computed reaction enthalpies from bond strengths (gas phase, 298.15 K, bond dissociation enthalpies in kJ/mol, ±2 kJ/mol)

CCC(=N)OCC#N + C → CCC(=N)OC + CC#N
Broken: O-C in CCC(=N)OCC#N 283.8, C-H in C 438.0
Formed: O-C in CCC(=N)OC 324.2, C-H in CC#N 403.1
ΔH = 721.8 - 727.3 = -5.5 kJ/mol

CCC(=N)OCS + F → CF + CC(=N)OCS
Broken: C-C in CCC(=N)OCS 350.5, F-H in F 570.3
Formed: C-F in CF 461.5, C-H in CC(=N)OCS 402.9
ΔH = 920.8 - 864.4 = 56.4 kJ/mol

CCCOC(=N)CCN + N → NCCN + CCCOC=N
Broken: C-C in CCCOC(=N)CCN 397.0, N-H in N 448.6
Formed: C-N in NCCN 362.8, C-H in CCCOC=N 422.6
ΔH = 845.6 - 785.4 = 60.2 kJ/mol

CCOC(C)=N + O → CC(=N)OCCO + [H][H]
Broken: C-H in CCOC(C)=N 429.0, O-H in O 496.4
Formed: C-O in CC(=N)OCCO 404.5, H-H in [H][H] 435.4
ΔH = 925.4 - 839.9 = 85.5 kJ/mol